Bond strengths of C=CC(SC=COC(F)(F)F)c1ccco1, computed (isolated molecules, 298.15 K, ±0.6 kcal/mol):

bond: radicals formed, bond dissociation enthalpy (kcal/mol)
C-S: C=C[CH]c1ccco1 + FC(F)(F)OC=C[S], 40.2
C-O: C=CC(SC=C[O])c1ccco1 + F[C](F)F, 70.8
C-H: C=C[C](SC=COC(F)(F)F)c1ccco1 + [H], 76.8
C-C: [CH]=C + FC(F)(F)OC=CS[CH]c1ccco1, 82.6
C-S: C=CC([S])c1ccco1 + [CH]=COC(F)(F)F, 89.3
C-C: C=C[CH]SC=COC(F)(F)F + [c]1ccco1, 93.8
C-H: C=CC(S[C]=COC(F)(F)F)c1ccco1 + [H], 103.7
C-O: [CH]=CSC(C=C)c1ccco1 + [O]C(F)(F)F, 108.8
C-H: C=[C]C(SC=COC(F)(F)F)c1ccco1 + [H], 109.5
C-H: [CH]=CC(SC=COC(F)(F)F)c1ccco1 + [H], 111.4
C-H: C=CC(SC=[C]OC(F)(F)F)c1ccco1 + [H], 112.0
C-H: C=CC(SC=COC(F)(F)F)c1cc[c]o1 + [H], 120.1
C-H: C=CC(SC=COC(F)(F)F)c1c[c]co1 + [H], 120.1
C-H: C=CC(SC=COC(F)(F)F)c1[c]cco1 + [H], 120.3
C-F: C=CC(SC=CO[C](F)F)c1ccco1 + [F], 127.8